## Enthalpies of isomers, computed (isolated molecules, 298.15 K)

### C13H11F3O2 (±0.8 kcal/mol)

isomer: ΔH relative to the lowest isomer listed (kcal/mol)
C#CCC[C@@H](C(=O)O)c1ccc(C(F)(F)F)cc1: 0.0
COC(=O)C1=C[C@@H](c2ccc(C(F)(F)F)cc2)C1: 4.5
COC(=O)CC=C=Cc1ccc(C(F)(F)F)cc1: 6.5

### C8H12N4O3S (±0.3 kcal/mol)

CO[C@@H](C(=O)[C@@H](C)SC)c1nnn(C=O)n1: 0.0
CO[C@@H](C(=O)[C@H](C)SC)c1nnn(C=O)n1: 1.9

### C16H15F (±0.3 kcal/mol)

Fc1ccc([C@@H]2CC[C@H]2c2ccccc2)cc1: 0.0
Fc1ccc([C@@H]2CC[C@@H]2c2ccccc2)cc1: 1.6

### C12H18F3N3O2S (±0.9 kcal/mol)

COC(=O)N(C[C@@H](F)C(C)(C)c1c(C)nsc1N)C(F)F: 0.0
N#CS[C@@H]1CC[C@@H](CN)C[C@@H](N)[C@H]1C(=O)COC(F)(F)F: 17.8

### C12H16F3NO3 (±0.3 kcal/mol)

CC(=O)[C@@H]1C[C@@H]1C(=O)[C@@H]1CCC[C@@H](OC(F)(F)F)N1: 0.0
CC(=O)[C@@H]1C[C@@H]1C(=O)[C@H]1CCC[C@H](OC(F)(F)F)N1: 0.3
CC(=O)[C@@H]1C[C@@H]1C(=O)[C@H]1CCC[C@@H](OC(F)(F)F)N1: 2.3
CC(=O)[C@@H]1C[C@@H]1C(=O)[C@@H]1CCC[C@H](OC(F)(F)F)N1: 2.5

### C13H11F3N4O3 (±0.3 kcal/mol)

O/N=C\[C@@H]1CCc2cc(C(F)(F)F)c([C@@H](O)c3nnon3)cc21: 0.0
O/N=C/[C@@H]1CCc2cc(C(F)(F)F)c([C@@H](O)c3nnon3)cc21: 0.2
O/N=C\[C@@H]1CCc2cc(C(F)(F)F)c([C@H](O)c3nnon3)cc21: 0.6
O/N=C/[C@@H]1CCc2cc(C(F)(F)F)c([C@H](O)c3nnon3)cc21: 0.7

### C14H18F2O (±0.7 kcal/mol)

COc1ccc([C@H]2CC[C@H](C(F)F)CC2)cc1: 0.0
CCOc1cc(C(F)F)cc2c1CCCCC2: 0.6
C=CCC(C)(C)c1ccccc1COC(F)F: 18.4

### C15H21N3O3S (±0.3 kcal/mol)

O=C(N[C@@H]1CS[C@]2(CCO)CN[C@@H]2C1)c1cccc(NO)c1: 0.0
O=C(N[C@@H]1CS[C@@]2(CCO)CN[C@H]2C1)c1cccc(NO)c1: 2.5
O=C(N[C@@H]1CS[C@@]2(CCO)CN[C@@H]2C1)c1cccc(NO)c1: 9.7
O=C(N[C@@H]1CS[C@]2(CCO)CN[C@H]2C1)c1cccc(NO)c1: 11.1